Tautomeric equilibria, calculated (isolated molecules, 298.15 K, ±0.6 kcal/mol):

tautomer A	tautomer B	ΔH (A to B) (kcal/mol)	ΔG (A to B) (kcal/mol)
CC(C)C1=CC(=O)CC(C(F)(F)F)=C1	CC(C)c1cc(O)cc(C(F)(F)F)c1	-16.2	-15.4
CC(C)C1=CC(C(F)(F)F)=CC(=O)C1	CC(C)c1cc(O)cc(C(F)(F)F)c1	-18.0	-17.2
CC(C)=C1C=C(O)C=C(C(F)(F)F)C1	CC(C)c1cc(O)cc(C(F)(F)F)c1	-27.0	-25.3
CC(C)=C1C=C(C(F)(F)F)C=C(O)C1	CC(C)c1cc(O)cc(C(F)(F)F)c1	-24.9	-23.4